**Bond dissociation enthalpies, computed (gas phase, 298.15 K, some bonds left out, machine-learned potential, ±0.03 eV)**

CSc1cccc2cc(OC(C)=O)[nH]c12

bond	radicals formed	bond dissociation enthalpy (eV)
C-S	[CH3] (methyl radical) + CC(=O)Oc1cc2cccc([S])c2[nH]1	2.756
C-S	C[S] + CC(=O)Oc1cc2ccc[c]c2[nH]1	3.843
C-O	CSc1cccc2c[c][nH]c12 + CC([O])=O	4.601
C-O	CSc1cccc2cc([O])[nH]c12 + C[C]=O (acetyl radical)	2.557
C-C	CSc1cccc2cc(O[C]=O)[nH]c12 + [CH3] (methyl radical)	4.128
C-H	[CH2]Sc1cccc2cc(OC(C)=O)[nH]c12 + [H] (hydrogen atom)	4.070
C-H	CSc1[c]ccc2cc(OC(C)=O)[nH]c12 + [H] (hydrogen atom)	4.939
C-H	CSc1c[c]cc2cc(OC(C)=O)[nH]c12 + [H] (hydrogen atom)	4.895
C-H	CSc1cc[c]c2cc(OC(C)=O)[nH]c12 + [H] (hydrogen atom)	4.911
C-H	CSc1cccc2[c]c(OC(C)=O)[nH]c12 + [H] (hydrogen atom)	5.254
C-H	[CH2]C(=O)Oc1cc2cccc(SC)c2[nH]1 + [H] (hydrogen atom)	4.280
N-H	CSc1cccc2c1[N]C(OC(C)=O)=C2 + [H] (hydrogen atom)	3.863

CSc1cccc2cc(S)[nH]c12

bond	radicals formed	bond dissociation enthalpy (eV)
C-S	[CH3] (methyl radical) + [S]c1cccc2cc(S)[nH]c12	2.749
C-S	CSc1cccc2c[c][nH]c12 + [SH] (sulfanyl radical)	4.106
C-H	[CH2]Sc1cccc2cc(S)[nH]c12 + [H] (hydrogen atom)	4.102
C-H	CSc1[c]ccc2cc(S)[nH]c12 + [H] (hydrogen atom)	4.932
C-H	CSc1c[c]cc2cc(S)[nH]c12 + [H] (hydrogen atom)	4.900
C-H	CSc1cc[c]c2cc(S)[nH]c12 + [H] (hydrogen atom)	4.914
C-H	CSc1cccc2[c]c(S)[nH]c12 + [H] (hydrogen atom)	5.215
S-H	CSc1cccc2cc([S])[nH]c12 + [H] (hydrogen atom)	3.141
N-H	CSc1cccc2c1[N]C(S)=C2 + [H] (hydrogen atom)	3.916

CSc1cccc2cc([N+](=O)[O-])[nH]c12

bond	radicals formed	bond dissociation enthalpy (eV)
C-S	[CH3] (methyl radical) + O=[N+]([O-])c1cc2cccc([S])c2[nH]1	2.798
C-S	C[S] + O=[N+]([O-])c1cc2ccc[c]c2[nH]1	3.854
C-H	[CH2]Sc1cccc2cc([N+](=O)[O-])[nH]c12 + [H] (hydrogen atom)	4.110
C-H	CSc1[c]ccc2cc([N+](=O)[O-])[nH]c12 + [H] (hydrogen atom)	4.903
C-H	CSc1c[c]cc2cc([N+](=O)[O-])[nH]c12 + [H] (hydrogen atom)	4.912
C-H	CSc1cc[c]c2cc([N+](=O)[O-])[nH]c12 + [H] (hydrogen atom)	4.938
C-H	CSc1cccc2[c]c([N+](=O)[O-])[nH]c12 + [H] (hydrogen atom)	5.280
N-H	CSc1cccc2c1[N]C([N+](=O)[O-])=C2 + [H] (hydrogen atom)	3.995
C-N	CSc1cccc2c[c][nH]c12 + O=[N+][O-]	3.423

Cc1cc2cccc(-c3ccccc3)c2[nH]1

bond	radicals formed	bond dissociation enthalpy (eV)
C-C	[CH3] (methyl radical) + [c]1cc2cccc(-c3ccccc3)c2[nH]1	4.828
C-C	Cc1cc2ccc[c]c2[nH]1 + [c]1ccccc1 (phenyl radical)	5.186
C-H	[CH2]c1cc2cccc(-c3ccccc3)c2[nH]1 + [H] (hydrogen atom)	3.772
C-H	Cc1[c]c2cccc(-c3ccccc3)c2[nH]1 + [H] (hydrogen atom)	5.194
C-H	Cc1cc2[c]ccc(-c3ccccc3)c2[nH]1 + [H] (hydrogen atom)	4.909
C-H	Cc1cc2c[c]cc(-c3ccccc3)c2[nH]1 + [H] (hydrogen atom)	4.898
C-H	Cc1cc2cc[c]c(-c3ccccc3)c2[nH]1 + [H] (hydrogen atom)	4.908
C-H	Cc1cc2cccc(-c3[c]cccc3)c2[nH]1 + [H] (hydrogen atom)	4.904
C-H	Cc1cc2cccc(-c3c[c]ccc3)c2[nH]1 + [H] (hydrogen atom)	4.874
C-H	Cc1cc2cccc(-c3cc[c]cc3)c2[nH]1 + [H] (hydrogen atom)	4.895
N-H	CC1=Cc2cccc(-c3ccccc3)c2[N]1 + [H] (hydrogen atom)	3.981